**Tautomeric equilibria, computed (gas phase, 298.15 K, ±1.9 kJ/mol)**

tautomer A: tautomer B | ΔH (A to B) (kJ/mol) | ΔG (A to B) (kJ/mol)
- COc1cc(Cc2ccccc2)[nH]n1: COc1cc(Cc2ccccc2)n[nH]1 | 10 | 10
- COc1cc(OC(C)=O)[nH]n1: COc1cc(OC(C)=O)n[nH]1 | 7 | 6
- C=C(O)Oc1cc(OC)n[nH]1: COc1cc(OC(C)=O)n[nH]1 | -107 | -109
- C=C(O)Oc1cc(OC)[nH]n1: COc1cc(OC(C)=O)n[nH]1 | -95 | -98
- COc1cc(S(C)(=O)=O)n[nH]1: COc1cc(S(C)(=O)=O)[nH]n1 | -9 | -10
- COc1cc(S(C)=O)[nH]n1: COc1cc(S(C)=O)n[nH]1 | 9 | 9
- COc1cc(S)n[nH]1: COc1cc(S)[nH]n1 | -10 | -9
- COC1=NN=C(S)C1: COc1cc(S)[nH]n1 | -49 | -50
- COC1=NNC(=S)C1: COc1cc(S)[nH]n1 | -14 | -16
- COc1cc(=S)[nH][nH]1: COc1cc(S)[nH]n1 | -43 | -47
- COc1cc(SC)n[nH]1: COc1cc(SC)[nH]n1 | -4 | -4